Computed vibrations (gas phase, harmonic):

COCc1ccc(SC)cc1, C9H12OS:

Vibrational wavenumbers, cm⁻¹: 25, 41, 70, 127, 151, 190, 241, 255, 297, 311, 391, 397, 409, 472, 530, 642, 668, 726, 754, 812, 841, 844, 949, 965, 976, 982, 988, 1027, 1037, 1118, 1134, 1148, 1185, 1203, 1219, 1244, 1297, 1316, 1342, 1360, 1396, 1438, 1477, 1478, 1495, 1497, 1501, 1518, 1534, 1612, 1651, 2994, 3001, 3046, 3062, 3086, 3136, 3142, 3148, 3168, 3185, 3187, 3213
Zero-point energy: 5.186 eV
Entropy at 298.15 K (vibrations below 60 cm^-1 counted as 60): 446.5 J/(mol K)
Rotational constants (GHz): 2.574, 0.437, 0.404

COCc1ccc([SiH3])cc1, C8H12OSi:

Vibrational wavenumbers, cm⁻¹: 18, 30, 66, 122, 148, 182, 248, 274, 341, 391, 399, 450, 524, 640, 650, 665, 676, 750, 814, 846, 868, 944, 954, 958, 973, 975, 995, 1025, 1042, 1125, 1134, 1150, 1185, 1206, 1220, 1241, 1290, 1314, 1347, 1395, 1428, 1478, 1497, 1501, 1517, 1539, 1604, 1651, 2244, 2251, 2255, 2995, 3001, 3063, 3087, 3142, 3161, 3164, 3178, 3190
Zero-point energy: 4.806 eV
Entropy at 298.15 K (vibrations below 60 cm^-1 counted as 60): 435.2 J/(mol K)
Rotational constants (GHz): 3.181, 0.521, 0.496

COCc1ccc([Si](C)(C)C)cc1, C11H18OSi:

Vibrational wavenumbers, cm⁻¹: 14, 29, 49, 97, 102, 146, 155, 171, 174, 184, 191, 196, 217, 239, 292, 322, 347, 388, 399, 466, 524, 627, 644, 672, 676, 701, 702, 733, 769, 774, 810, 842, 862, 864, 867, 874, 953, 973, 994, 1024, 1041, 1125, 1131, 1150, 1185, 1206, 1220, 1243, 1285, 1287, 1289, 1295, 1313, 1347, 1394, 1426, 1457, 1459, 1461, 1470, 1471, 1478, 1478, 1497, 1500, 1517, 1538, 1602, 1650, 2994, 2999, 3027, 3027, 3028, 3061, 3088, 3108, 3109, 3111, 3113, 3114, 3114, 3142, 3149, 3167, 3172, 3188
Zero-point energy: 7.147 eV
Entropy at 298.15 K (vibrations below 60 cm^-1 counted as 60): 531.0 J/(mol K)
Rotational constants (GHz): 1.617, 0.307, 0.298